Calculated proton affinities of CC1CC(C(=O)O)CCC1=O (gas phase, 298.15 K, ±2 kJ/mol):

ion formed               atom  proton affinity (kJ/mol)
CC1CC(C(O)=[OH+])CCC1=O  O     815